Computed enthalpies of homolysis of OCC[SiH2]CC(F)F (isolated molecules, 298.15 K, some bonds left out, ±0.02 eV)

bond: radicals formed, enthalpy of homolysis (eV)
C-C: [CH2]O + [CH2][SiH2]CC(F)F, 3.697
C-Si: [CH2]CO + FC(F)C[SiH2], 3.902
C-Si: OCC[SiH2] + [CH2]C(F)F, 3.997
C-O: [OH] (hydroxyl radical) + [CH2]C[SiH2]CC(F)F, 4.038
Si-H: OCC[SiH]CC(F)F + [H] (hydrogen atom), 4.062
C-H: O[CH]C[SiH2]CC(F)F + [H] (hydrogen atom), 4.079
C-C: [CH2][SiH2]CCO + F[CH]F, 4.118
C-H: OC[CH][SiH2]CC(F)F + [H] (hydrogen atom), 4.236
C-H: OCC[SiH2][CH]C(F)F + [H] (hydrogen atom), 4.367
C-H: OCC[SiH2]C[C](F)F + [H] (hydrogen atom), 4.402
C-F: OCC[SiH2]C[CH]F + [F] (fluorine atom), 5.284